Computed bond strengths of C=Cc1nc(Cl)co1 (isolated molecules, 298.15 K, ±1.9 kJ/mol)

| bond | radicals formed | bond dissociation enthalpy (kJ/mol) |
| --- | --- | --- |
| C-C | [CH]=C (vinyl radical) + Clc1co[c]n1 | 529 |
| C-Cl | C=Cc1n[c]co1 + [Cl] (chlorine atom) | 419 |
| C-H | [CH]=Cc1nc(Cl)co1 + [H] (hydrogen atom) | 472 |
| C-H | C=[C]c1nc(Cl)co1 + [H] (hydrogen atom) | 450 |
| C-H | C=Cc1nc(Cl)[c]o1 + [H] (hydrogen atom) | 514 |